Computed proton affinities of Sc1ccnc(Cc2ccccc2)n1 (isolated molecules, 298.15 K, ±0.6 kcal/mol):

| ion formed | atom | proton affinity (kcal/mol) |
| --- | --- | --- |
| Sc1cc[nH+]c(Cc2ccccc2)n1 | N | 227.2 |
| Sc1ccnc(Cc2ccccc2)[nH+]1 | N | 222.1 |
| [SH2+]c1ccnc(Cc2ccccc2)n1 | S | 181.2 |